# Computed deprotonation enthalpies of COC(=O)c1c[nH]c2cc([N+](=O)[O-])ccc12 (gas phase, 298.15 K, ±0.03 eV)

ion formed: atom; deprotonation enthalpy (eV)
COC(=O)c1c[n-]c2cc([N+](=O)[O-])ccc12: N; 14.095